**Enthalpies of isomers of C5H7NO3, calculated (gas phase, 298.15 K, ±0.19 kcal/mol)**

isomer            ΔH relative to the lowest isomer listed (kcal/mol)
O=CC/N=C/CC(=O)O  0.0
O=CC/N=C\CC(=O)O  3.5